**Vibrations of CC(C)(C[N+](=O)[O-])c1ccccc1, C10H13NO2, calculated (isolated molecules, harmonic)**

Vibrational wavenumbers, cm⁻¹: 25, 45, 94, 104, 193, 224, 250, 275, 299, 331, 348, 388, 412, 445, 492, 537, 554, 628, 649, 713, 721, 777, 794, 855, 860, 932, 941, 949, 963, 992, 1005, 1009, 1019, 1049, 1052, 1109, 1131, 1174, 1180, 1212, 1235, 1280, 1292, 1328, 1357, 1362, 1410, 1414, 1434, 1473, 1480, 1491, 1497, 1514, 1519, 1536, 1605, 1630, 1652, 3044, 3048, 3102, 3123, 3125, 3130, 3134, 3176, 3179, 3186, 3196, 3208, 3217
Zero-point energy: 136.0 kcal/mol
Entropy at 298.15 K (vibrations below 60 cm^-1 counted as 60): 451.9 J/(mol K)
Rotational constants (GHz): 1.816, 0.455, 0.424